Acidities (calculated, isolated molecules, 298.15 K, machine-learned potential, ±2 kJ/mol)

OCc1ccc(C(F)(F)F)cc1

{"ion_formed": "[O-]Cc1ccc(C(F)(F)F)cc1", "atom": "O", "deprotonation_enthalpy_kj_per_mol": 1511.3}

CSC=COS(=O)(=O)O

{"ion_formed": "CSC=COS(=O)(=O)[O-]", "atom": "O", "deprotonation_enthalpy_kj_per_mol": 1273.4}

Cc1ccc2nc(CO)[nH]c2c1

{"ion_formed": "Cc1ccc2nc(CO)[n-]c2c1", "atom": "N", "deprotonation_enthalpy_kj_per_mol": 1402.1}
{"ion_formed": "Cc1ccc2nc(C[O-])[nH]c2c1", "atom": "O", "deprotonation_enthalpy_kj_per_mol": 1488.3}

N#Cc1coc(CO)n1

{"ion_formed": "N#Cc1coc(C[O-])n1", "atom": "O", "deprotonation_enthalpy_kj_per_mol": 1499.5}

O=CCN=CCCc1ccccc1

{"ion_formed": "O=C[CH-]N=CCCc1ccccc1", "atom": "C", "deprotonation_enthalpy_kj_per_mol": 1457.9}

CN=C(CCC(C)=O)OC

{"ion_formed": "CN=C(C[CH-]C(C)=O)OC", "atom": "C", "deprotonation_enthalpy_kj_per_mol": 1501.1}
{"ion_formed": "[CH2-]C(=O)CCC(=NC)OC", "atom": "C", "deprotonation_enthalpy_kj_per_mol": 1515.6}

O=C1CC(C(F)(F)F)CCN1F

{"ion_formed": "O=C1[CH-]C(C(F)(F)F)CCN1F", "atom": "C", "deprotonation_enthalpy_kj_per_mol": 1483.7}

CC(C)C1CCC=CC1C(=O)O

{"ion_formed": "CC(C)C1CCC=CC1C(=O)[O-]", "atom": "O", "deprotonation_enthalpy_kj_per_mol": 1427.1}
{"ion_formed": "CC(C)C1CCC=C[C-]1C(=O)O", "atom": "C", "deprotonation_enthalpy_kj_per_mol": 1477.3}